Calculated tautomers (gas phase, 298.15 K, machine-learned potential, ±2 kJ/mol)

| tautomer A | tautomer B | ΔH (A to B) (kJ/mol) | ΔG (A to B) (kJ/mol) |
| --- | --- | --- | --- |
| C#CC(N)C(=O)OCc1ccccc1 | C#CC(N)=C(O)OCc1ccccc1 | 73.4 | 73.3 |
| C#CC(N)C(=O)OCc1ccccc1 | C#CC(=N)C(O)OCc1ccccc1 | 66.8 | 67.7 |
| C#CCOC(=O)C(N)Br | C#CCOC(O)C(=N)Br | 81.9 | 83.0 |
| C#CCOC(=O)C(N)Br | C#CCOC(O)=C(N)Br | 118.3 | 117.3 |
| C#CCOC(=O)C(N)C#N | C#CCOC(O)C(=N)C#N | 76.2 | 77.6 |
| C#CCOC(=O)C(N)C#N | C#CCOC(O)=C(N)C#N | 56.2 | 58.3 |
| C#CCOC(=O)C(N)C(=O)O | C#CCOC(=O)C(=N)C(O)O | 90.3 | 88.6 |
| C#CCOC(=O)C(N)C(=O)O | C#CCOC(O)C(=N)C(=O)O | 79.1 | 80.0 |
| C#CCOC(=O)C(N)C(=O)O | C#CCOC(O)=C(N)C(=O)O | 34.8 | 38.6 |
| C#CCOC(=O)C(N)C(=O)O | C#CCOC(=O)C(N)=C(O)O | 20.3 | 23.6 |
| C#CCOC(=O)C(N)C(C)(C)C | C#CCOC(O)=C(N)C(C)(C)C | 103.8 | 104.3 |
| C#CCOC(=O)C(N)C(C)(C)C | C#CCOC(O)C(=N)C(C)(C)C | 87.7 | 87.6 |
| C#CCOC(=O)C(N)C(C)C | C#CCOC(O)C(N)=C(C)C | 87.6 | 86.0 |
| C#CCOC(=O)C(N)C(C)C | C#CCOC(O)=C(N)C(C)C | 108.1 | 106.1 |
| C#CCOC(=O)C(N)C(C)C | C#CCOC(O)C(=N)C(C)C | 73.0 | 74.2 |
| C#CCOC(=O)C(N)C(F)(F)F | C#CCOC(O)C(=N)C(F)(F)F | 98.4 | 98.5 |
| C#CCOC(=O)C(N)C(F)(F)F | C#CCOC(O)=C(N)C(F)(F)F | 85.3 | 86.9 |
| C#CCOC(=O)C(N)C1CC1 | C#CCOC(O)=C(N)C1CC1 | 99.2 | 100.8 |
| C#CCOC(=O)C(N)C1CC1 | C#CCOC(O)C(N)=C1CC1 | 123.0 | 123.2 |
| C#CCOC(=O)C(N)C1CC1 | C#CCOC(O)C(=N)C1CC1 | 64.9 | 66.9 |